Enthalpies of isomers of C9H13ClF3N (computed, isolated molecules, 298.15 K, ±1 kJ/mol):

isomer: ΔH relative to the lowest isomer listed (kJ/mol)
FC(F)(F)[C@H]1CC[C@@]2(Cl)CCN[C@@H]2C1: 20.1
FC(F)(F)[C@H]1CC[C@]2(Cl)CCN[C@H]2C1: 5.1
FC(F)(F)[C@H]1CC[C@@]2(Cl)CCN[C@H]2C1: 1.5
FC(F)(F)[C@H]1CC[C@]2(Cl)CCN[C@@H]2C1: 0.0